# Proton affinities (computed, gas phase, 298.15 K, ±0.5 kcal/mol)

## Cc1cccc(-c2ccncc2)c1

| ion formed | atom | proton affinity (kcal/mol) |
| --- | --- | --- |
| Cc1cccc(-c2cc[nH+]cc2)c1 | N | 229.7 |

## Cc1cccc(C#N)c1

| ion formed | atom | proton affinity (kcal/mol) |
| --- | --- | --- |
| Cc1cccc(C#[NH+])c1 | N | 196.0 |

## Cc1cccc(C(=O)O)c1

| ion formed | atom | proton affinity (kcal/mol) |
| --- | --- | --- |
| Cc1cccc(C(O)=[OH+])c1 | O | 199.0 |

## Cc1cccc(C(N)=O)c1

| ion formed | atom | proton affinity (kcal/mol) |
| --- | --- | --- |
| Cc1cccc(C(N)=[OH+])c1 | O | 214.8 |